## Conformers, calculated (isolated molecules, atoms numbered as in the SMILES, hydrogens last, machine-learned potential, ±0.4 kJ/mol)

### C=CC/C(F)=N/O

conformer	shape	energy above the lowest (kJ/mol)
1	C1-C2-C3-C4 116°; C2-C3-C4-F5 -66°; C4-N6-O7-H13 -180°	0.00
2	C1-C2-C3-C4 -121°; C2-C3-C4-F5 -61°; C4-N6-O7-H13 -180°	0.51
3	C1-C2-C3-C4 7°; C2-C3-C4-F5 69°; C4-N6-O7-H13 180°	1.37
4	C1-C2-C3-C4 -119°; C2-C3-C4-F5 -61°; C4-N6-O7-H13 0°	8.79
5	C1-C2-C3-C4 11°; C2-C3-C4-F5 70°; C4-N6-O7-H13 0°	9.50

### C=CC/C(F)=N\O

conformer	shape	energy above the lowest (kJ/mol)
1	C1-C2-C3-C4 -117°; C2-C3-C4-F5 83°; C4-N6-O7-H13 -178°	0.00
2	C1-C2-C3-C4 122°; C2-C3-C4-F5 65°; C4-N6-O7-H13 180°	0.36
3	C1-C2-C3-C4 5°; C2-C3-C4-F5 87°; C4-N6-O7-H13 -180°	0.84
4	C1-C2-C3-C4 122°; C2-C3-C4-F5 3°; C4-N6-O7-H13 -180°	4.05

### CC(C)(C)CO[SiH2]c1ccc(C#N)cc1

conformer	shape	energy above the lowest (kJ/mol)
1	C1-C2-C5-O6 179°; C2-C5-O6-Si7 161°; C5-O6-Si7-C8 -61°; O6-Si7-C8-C9 -45°	0.00
2	C1-C2-C5-O6 -61°; C2-C5-O6-Si7 -172°; C5-O6-Si7-C8 -60°; O6-Si7-C8-C9 -60°	1.23
3	C1-C2-C5-O6 179°; C2-C5-O6-Si7 147°; C5-O6-Si7-C8 61°; O6-Si7-C8-C9 -125°	2.07
4	C1-C2-C5-O6 179°; C2-C5-O6-Si7 180°; C5-O6-Si7-C8 -179°; O6-Si7-C8-C9 20°	2.61

### O=C(OCCl)c1cccc(F)c1

conformer	shape	energy above the lowest (kJ/mol)
1	O1-C2-O3-C4 -3°; C2-O3-C4-Cl5 -85°; O1-C2-C6-C7 177°	0.00
2	O1-C2-O3-C4 0°; C2-O3-C4-Cl5 180°; O1-C2-C6-C7 -179°	5.80

### CCc1cccc(NC(=O)CC2CC2)c1

conformer	shape	energy above the lowest (kJ/mol)
1	C1-C2-C3-C4 100°; C6-C7-N8-C9 -176°; C7-N8-C9-O10 -1°; N8-C9-C11-C12 25°; C9-C11-C12-C13 -156°	0.00
2	C1-C2-C3-C4 92°; C6-C7-N8-C9 1°; C7-N8-C9-O10 0°; N8-C9-C11-C12 26°; C9-C11-C12-C13 -156°	0.88
3	C1-C2-C3-C4 -89°; C6-C7-N8-C9 174°; C7-N8-C9-O10 1°; N8-C9-C11-C12 111°; C9-C11-C12-C13 -157°	5.37
4	C1-C2-C3-C4 95°; C6-C7-N8-C9 -167°; C7-N8-C9-O10 -4°; N8-C9-C11-C12 149°; C9-C11-C12-C13 -158°	5.83
5	C1-C2-C3-C4 -84°; C6-C7-N8-C9 3°; C7-N8-C9-O10 -2°; N8-C9-C11-C12 -107°; C9-C11-C12-C13 155°	6.21

### COC(=O)c1ccc(-c2ccc([N+](=O)[O-])cc2)s1

conformer	shape	energy above the lowest (kJ/mol)
1	C1-O2-C3-O4 0°; O2-C3-C5-C6 180°; C7-C8-C9-C10 25°; C11-C12-N13-O14 0°	0.00
2	C1-O2-C3-O4 0°; O2-C3-C5-C6 0°; C7-C8-C9-C10 155°; C11-C12-N13-O14 -179°	0.84